Conformers, computed (gas phase, atoms numbered as in the SMILES, hydrogens last, ±0.004 eV)

N[C@]1(Sc2cocn2)CN[C@H]([C@H](O)c2ccccc2[N+](=O)[O-])OC1:

{"conformer": "1", "shape": "H25-N1-C2-S3 73°; N1-C2-S3-C4 49°; C2-S3-C4-C5 -114°; N10-C11-C12-O13 50°; C11-C12-O13-H34 -31°; N1 on C2 axial; S3 on C2 equatorial; C12 on C11 equatorial; hydrogen bond N10-H···O21 2.18 Å; hydrogen bond O13-H···N10 2.19 Å", "delta_e_ev": 0.000}
{"conformer": "2", "shape": "H25-N1-C2-S3 70°; N1-C2-S3-C4 71°; C2-S3-C4-C5 -89°; N10-C11-C12-O13 59°; C11-C12-O13-H34 -41°; hydrogen bond O13-H···N10 2.23 Å", "delta_e_ev": 0.027}
{"conformer": "3", "shape": "H25-N1-C2-S3 -179°; N1-C2-S3-C4 -71°; C2-S3-C4-C5 100°; N10-C11-C12-O13 -46°; C11-C12-O13-H34 41°; hydrogen bond O13-H···N10 2.06 Å", "delta_e_ev": 0.176}
{"conformer": "4", "shape": "H25-N1-C2-S3 169°; N1-C2-S3-C4 44°; C2-S3-C4-C5 98°; N10-C11-C12-O13 -173°; C11-C12-O13-H34 39°; hydrogen bond N10-H···O22 2.16 Å; hydrogen bond O13-H···O23 2.05 Å", "delta_e_ev": 0.181}
{"conformer": "5", "shape": "H25-N1-C2-S3 -176°; N1-C2-S3-C4 50°; C2-S3-C4-C5 -113°; N10-C11-C12-O13 -4°; C11-C12-O13-H34 -47°; N1 on C2 axial; S3 on C2 equatorial; C12 on C11 equatorial; hydrogen bond O13-H···O22 1.97 Å", "delta_e_ev": 0.251}

N[C@]1(Sc2cocn2)CN[C@H]([C@@H](O)c2ccccc2[N+](=O)[O-])OC1:

{"conformer": "1", "shape": "H25-N1-C2-S3 45°; N1-C2-S3-C4 47°; C2-S3-C4-C5 -118°; N10-C11-C12-O13 60°; C11-C12-O13-H34 -42°; N1 on C2 axial; S3 on C2 equatorial; C12 on C11 equatorial; hydrogen bond O13-H···N10 2.23 Å", "delta_e_ev": 0.000}
{"conformer": "2", "shape": "H25-N1-C2-S3 -68°; N1-C2-S3-C4 178°; C2-S3-C4-C5 -117°; N10-C11-C12-O13 58°; C11-C12-O13-H34 -40°; N1 on C2 axial; S3 on C2 equatorial; C12 on C11 equatorial; hydrogen bond O13-H···N10 2.20 Å", "delta_e_ev": 0.012}
{"conformer": "3", "shape": "H25-N1-C2-S3 46°; N1-C2-S3-C4 -67°; C2-S3-C4-C5 -130°; N10-C11-C12-O13 171°; C11-C12-O13-H34 76°; N1 on C2 axial; S3 on C2 equatorial; C12 on C11 equatorial; hydrogen bond N1-H···N8 2.23 Å; hydrogen bond O13-H···O22 1.87 Å", "delta_e_ev": 0.042}
{"conformer": "4", "shape": "H25-N1-C2-S3 -166°; N1-C2-S3-C4 64°; C2-S3-C4-C5 -85°; N10-C11-C12-O13 -47°; C11-C12-O13-H34 -158°; N1 on C2 axial; S3 on C2 equatorial; C12 on C11 equatorial", "delta_e_ev": 0.168}
{"conformer": "5", "shape": "H25-N1-C2-S3 66°; N1-C2-S3-C4 -54°; C2-S3-C4-C5 108°; N10-C11-C12-O13 178°; C11-C12-O13-H34 41°; N1 on C2 axial; S3 on C2 equatorial; C12 on C11 equatorial; hydrogen bond N10-H···O22 2.27 Å; hydrogen bond O13-H···O23 2.18 Å", "delta_e_ev": 0.209}

N[C@]1([N+](=O)[O-])C[C@H]2CCN[C@H]3CS[C@@H](Cl)C[C@@]23CS1:

{"conformer": "1", "shape": "H20-N1-C2-N3 -64°; N1-C2-N3-O4 -16°; N1 on C2 axial; N3 on C2 equatorial; C8 on C7 equatorial; C16 on C17 axial; C11 on C17 equatorial; C6 on C7 equatorial; C12 on C11 equatorial; C16 on C17 axial; C18 on C17 equatorial; N10 on C11 axial; Cl15 on C14 equatorial; C18 on C17 axial; C7 on C17 equatorial", "delta_e_ev": 0.000}
{"conformer": "2", "shape": "H20-N1-C2-N3 171°; N1-C2-N3-O4 53°; N1 on C2 axial; N3 on C2 equatorial; C8 on C7 equatorial; C16 on C17 axial; C11 on C17 equatorial; C6 on C7 equatorial; C12 on C11 equatorial; C16 on C17 axial; C18 on C17 equatorial; N10 on C11 axial; Cl15 on C14 equatorial; C18 on C17 axial; C7 on C17 equatorial", "delta_e_ev": 0.143}

N[C@]1([N+](=O)[O-])C[C@H]2CCN[C@@H]3CS[C@H](Cl)C[C@]23CS1:

{"conformer": "1", "shape": "H20-N1-C2-N3 -64°; N1-C2-N3-O4 -58°; N1 on C2 equatorial; N3 on C2 axial; C8 on C7 axial; C16 on C17 axial; C11 on C17 equatorial; C6 on C7 equatorial; C12 on C11 axial; C16 on C17 equatorial; C18 on C17 axial; N10 on C11 equatorial; Cl15 on C14 axial; C18 on C17 equatorial; C7 on C17 axial", "delta_e_ev": 0.000}
{"conformer": "2", "shape": "H20-N1-C2-N3 62°; N1-C2-N3-O4 121°; N1 on C2 equatorial; N3 on C2 axial; C8 on C7 axial; C16 on C17 axial; C11 on C17 equatorial; C6 on C7 equatorial; C12 on C11 axial; C16 on C17 equatorial; C18 on C17 axial; N10 on C11 equatorial; Cl15 on C14 axial; C18 on C17 equatorial; C7 on C17 axial", "delta_e_ev": 0.085}
{"conformer": "3", "shape": "H20-N1-C2-N3 163°; N1-C2-N3-O4 -67°; N1 on C2 equatorial; N3 on C2 axial; C8 on C7 axial; C16 on C17 axial; C11 on C17 equatorial; C6 on C7 equatorial; C12 on C11 axial; C16 on C17 equatorial; C18 on C17 axial; N10 on C11 equatorial; Cl15 on C14 axial; C18 on C17 equatorial; C7 on C17 axial", "delta_e_ev": 0.105}
{"conformer": "4", "shape": "H20-N1-C2-N3 -64°; N1-C2-N3-O4 122°", "delta_e_ev": 0.148}
{"conformer": "5", "shape": "H20-N1-C2-N3 54°; N1-C2-N3-O4 -168°", "delta_e_ev": 0.249}

N[C@]1([N+](=O)[O-])C[C@H]2CCN[C@@H]3CS[C@@H](Cl)C[C@@]23CS1:

{"conformer": "1", "shape": "H20-N1-C2-N3 -64°; N1-C2-N3-O4 -176°", "delta_e_ev": 0.000}
{"conformer": "2", "shape": "H20-N1-C2-N3 58°; N1-C2-N3-O4 4°", "delta_e_ev": 0.041}
{"conformer": "3", "shape": "H20-N1-C2-N3 -68°; N1-C2-N3-O4 51°", "delta_e_ev": 0.128}

N[C@]1([N+](=O)[O-])C[C@H]2CCSC[C@H]21:

{"conformer": "1", "shape": "H13-N1-C2-N3 66°; N1-C2-N3-O4 -121°", "delta_e_ev": 0.000}
{"conformer": "2", "shape": "H13-N1-C2-N3 -54°; N1-C2-N3-O4 -133°", "delta_e_ev": 0.044}
{"conformer": "3", "shape": "H13-N1-C2-N3 68°; N1-C2-N3-O4 53°", "delta_e_ev": 0.144}
{"conformer": "4", "shape": "H13-N1-C2-N3 -55°; N1-C2-N3-O4 -123°", "delta_e_ev": 0.181}
{"conformer": "5", "shape": "H13-N1-C2-N3 169°; N1-C2-N3-O4 57°", "delta_e_ev": 0.189}